Calculated tautomers (isolated molecules, 298.15 K, machine-learned potential, ±1.5 kJ/mol)

tautomer A: tautomer B, ΔH (A to B) (kJ/mol), ΔG (A to B) (kJ/mol), B at equilibrium (%)
CC(O)=CC(O)C=O: CC(=O)CC(=O)CO, -42.1, -44.6, >99
C=C(O)CC(O)C=O: CC(=O)CC(=O)CO, -55.0, -57.9, >99
CC(O)=CC(O)=CO: CC(=O)CC(=O)CO, -52.8, -53.4, >99
C=C(O)C=C(O)CO: CC(=O)CC(=O)CO, -70.4, -71.8, >99
OC1=C(c2cccs2)CCC1: O=C1CCCC1c1cccs1, -19.6, -19.3, >99
OC1=CCCC1c1cccs1: O=C1CCCC1c1cccs1, -41.1, -40.8, >99
COC(O)=C1CCCC1C1CC1: COC(=O)C1CCCC1C1CC1, -109.3, -111.2, >99